# Reaction energies (calculated, gas phase, 298.15 K, from a machine-learned potential, ±0.6 kcal/mol)

reaction: heat of reaction (kcal/mol); Gibbs energy of reaction (kcal/mol)
- O=C(Cl)C(=O)CCl + hydroxylamine (NO) ⇌ O=C(Cl)C(CCl)=NO + water (O): -15.6; -13.7
- O=C(F)C(=O)OC(F)(F)F + water (O) ⇌ O=C(O)C(=O)F + OC(F)(F)F: -9.5; -10.9
- O=C(O)C(=O)C(=O)CCl + water (O) ⇌ O=C(O)C(=O)C(=O)CO + hydrogen chloride (Cl): 3.1; 3.7